Calculated enthalpies of isomers (isolated molecules, 298.15 K):

C11H15N3O3 (±3 kJ/mol):

| isomer | enthalpy above the lowest of these (kJ/mol) |
| --- | --- |
| NN[C@H]1C[C@@H](O)CCc2ccc([N+](=O)[O-])cc21 | 452.1 |
| CN(C)CC(=O)NCc1ccc([N+](=O)[O-])cc1 | 375.7 |
| CN(CCN)C(=O)Cc1ccc([N+](=O)[O-])cc1 | 366.7 |
| COC(=O)C[C@](C)(C/C=N/O)c1cccnn1 | 355.3 |
| CC(=O)NC[C@H](CN)c1ccc([N+](=O)[O-])cc1 | 331.1 |
| CC[C@H](N)C(=O)NCc1ccc([N+](=O)[O-])cc1 | 321.6 |
| O=C(Nc1cnoc1)[C@H]1CC[C@H]2CNCO[C@H]21 | 266.5 |
| CNCOc1ccccc1CC(=O)N/C=N\O | 261.6 |
| C=CC(=O)NC(=O)C[C@](C)(OC)c1cc[nH]n1 | 194.7 |
| O=C(OC[C@H](O)c1ccccn1)N1CCNC1 | 126.0 |
| CC(=O)Nc1cc(NC(=O)O)cc(N(C)C)c1 | 12.8 |
| Nc1ccc([C@H](N)C(=O)NCCC(=O)O)cc1 | 0.0 |

C12H9N3O2S (±1.2 kJ/mol):

| isomer | enthalpy above the lowest of these (kJ/mol) |
| --- | --- |
| COc1nnc(/C=C\c2nsc3ccccc23)o1 | 16.5 |
| COc1nnc(/C=C/c2nsc3ccccc23)o1 | 0.0 |